Calculated positions (Å), relaxed molecules. Atoms in no particular order

atom x y z
O1 2.59 0.33 0.17
F2 -1.72 -0.75 -2.49
H3 0.16 -1.21 1.30
C4 -2.16 0.05 -1.52
H5 3.29 -0.06 2.30
H6 0.35 -0.59 -1.12
O7 -1.53 -0.14 -0.36
C8 -0.11 0.08 -0.40
C9 0.39 -0.19 1.00
C10 1.88 0.01 1.08
F11 -2.03 1.30 -1.97
O12 2.34 -0.21 2.33
H13 0.09 1.11 -0.70
F14 -3.45 -0.19 -1.34
H15 -0.09 0.47 1.72

Bonds of each atom but hydrogen, with their lengths:
O1: C10 1.20
F2: C4 1.33
C4: F2 1.33, O7 1.33, F11 1.33, F14 1.32
O7: C4 1.33, C8 1.44
C8: H6 1.09, O7 1.44, C9 1.51, H13 1.09
C9: H3 1.09, C8 1.51, C10 1.51, H15 1.09
C10: O1 1.20, C9 1.51, O12 1.35
F11: C4 1.33
O12: H5 0.96, C10 1.35
F14: C4 1.32

Double bond: O1=C10

SMILES: O=C(O)CCOC(F)(F)F

Atoms in the order of the SMILES: O1, C10, O12, C9, C8, O7, C4, F11, F2, F14


atom x y z
H1 2.69 0.28 2.42
C2 2.38 -2.64 1.67
C3 -0.86 2.50 0.68
H4 0.53 2.63 -1.66
H5 2.20 -3.71 1.77
H6 3.41 -2.45 1.97
O7 -0.46 -0.81 -4.78
C8 -0.14 1.79 -1.63
C9 1.66 -0.06 2.27
P10 1.23 -1.75 2.78
H11 2.25 -2.36 0.62
H12 -0.65 -3.01 1.97
C13 -1.08 -0.14 -2.67
C14 -0.92 1.56 -0.50
C15 -1.79 0.46 -0.48
H16 -1.39 3.42 0.45
O17 1.01 4.00 0.75
H18 -0.26 -1.69 0.83
N19 -1.16 -1.06 -3.82
H20 -2.39 0.28 0.40
O21 1.39 2.01 1.58
O22 -1.93 -2.01 -3.73
C23 -0.35 -1.96 1.88
N24 0.78 0.74 1.81
C25 -1.88 -0.40 -1.56
H26 -1.12 -1.35 2.35
C27 0.55 2.92 0.99
H28 -1.31 2.03 1.55
C29 -0.21 0.93 -2.73
H30 -2.54 -1.25 -1.56
H31 0.38 1.09 -3.61

Bonds of each atom but hydrogen, with their lengths:
C2: H5 1.09, H6 1.09, P10 1.83, H11 1.09
C3: C14 1.51, H16 1.09, C27 1.50, H28 1.09
O7: N19 1.21
C8: H4 1.07, C14 1.39, C29 1.40
C9: H1 1.09, P10 1.82, N24 1.28
P10: C2 1.83, C9 1.82, C23 1.83
C13: N19 1.47, C25 1.39, C29 1.38
C14: C3 1.51, C8 1.39, C15 1.40
C15: C14 1.40, H20 1.08, C25 1.38
O17: C27 1.20
N19: O7 1.21, C13 1.47, O22 1.23
O21: N24 1.43, C27 1.37
O22: N19 1.23
C23: P10 1.83, H12 1.10, H18 1.09, H26 1.09
N24: C9 1.28, O21 1.43
C25: C13 1.39, C15 1.38, H30 1.08
C27: C3 1.50, O17 1.20, O21 1.37
C29: C8 1.40, C13 1.38, H31 1.07

Double bonds: C9=N24, O17=C27, N19=O22
Aromatic bonds: C8:C14, C8:C29, C13:C25, C13:C29, C14:C15, C15:C25

C9=N24 E: P10 and O21 on opposite sides

SMILES: CP(C)/C=N/OC(=O)Cc1ccc([N+](=O)[O-])cc1

Atoms in the order of the SMILES: C2, P10, C23, C9, N24, O21, C27, O17, C3, C14, C8, C29, C13, N19, O22, O7, C25, C15


atom x y z
N1 2.45 -0.04 0.04
C2 0.12 0.02 -0.64
H3 -0.35 -0.85 -1.10
O4 -0.05 0.01 0.77
H5 2.11 -0.07 0.98
H6 3.44 -0.07 -0.15
O7 1.93 0.02 -2.17
C8 -2.44 0.01 0.47
H9 -1.36 -0.01 2.29
H10 -3.39 0.01 0.98
H11 -0.31 0.92 -1.07
C12 1.60 0.00 -1.00
C13 -1.33 0.00 1.21
H14 -2.44 0.03 -0.61

Bonds of each atom but hydrogen, with their lengths:
N1: H5 1.00, H6 1.01, C12 1.34
C2: H3 1.09, O4 1.42, H11 1.09, C12 1.52
O4: C2 1.42, C13 1.35
O7: C12 1.22
C8: H10 1.08, C13 1.33, H14 1.08
C12: N1 1.34, C2 1.52, O7 1.22
C13: O4 1.35, C8 1.33, H9 1.08

Double bonds: O7=C12, C8=C13

SMILES: C=COCC(N)=O

Atoms in the order of the SMILES: C8, C13, O4, C2, C12, N1, O7


atom x y z
C1 0.09 1.42 -1.76
H2 -2.24 -0.35 1.49
H3 2.49 -2.53 -1.18
C4 -0.37 -2.71 1.40
O5 -1.68 1.67 1.72
H6 -2.34 1.33 -0.26
C7 1.69 -2.58 -0.46
H8 0.23 3.24 -3.10
H9 -0.55 -4.77 0.83
H10 0.68 0.49 1.92
H11 -1.16 -2.77 2.14
H12 -1.40 3.53 -1.22
H13 1.87 -0.53 0.12
C14 0.48 2.87 -2.11
C15 -0.02 -3.84 0.67
H16 0.63 1.85 0.31
C17 -1.44 1.31 0.34
H18 -0.27 -0.50 3.02
H19 -0.02 4.17 -0.31
C20 -1.39 0.30 1.40
H21 1.27 -4.66 -0.83
C22 -0.11 -0.27 1.96
C23 0.31 -1.50 1.21
H24 -0.82 1.12 -2.28
C25 -0.25 1.91 -0.33
H26 0.83 0.63 -1.87
C27 1.00 -3.78 -0.26
C28 1.33 -1.45 0.27
H29 1.54 3.05 -1.92
C30 -0.37 3.34 -0.91

Bonds of each atom but hydrogen, with their lengths:
C1: C14 1.54, H24 1.09, C25 1.55, H26 1.09
C4: H11 1.08, C15 1.39, C23 1.40
O5: C17 1.45, C20 1.44
C7: H3 1.08, C27 1.40, C28 1.39
C14: C1 1.54, H8 1.09, H29 1.09, C30 1.54
C15: C4 1.39, H9 1.08, C27 1.38
C17: O5 1.45, H6 1.08, C20 1.46, C25 1.49
C20: H2 1.07, O5 1.44, C17 1.46, C22 1.51
C22: H10 1.10, H18 1.10, C20 1.51, C23 1.50
C23: C4 1.40, C22 1.50, C28 1.39
C25: C1 1.55, H16 1.09, C17 1.49, C30 1.55
C27: C7 1.40, C15 1.38, H21 1.08
C28: C7 1.39, H13 1.08, C23 1.39
C30: H12 1.09, C14 1.54, H19 1.08, C25 1.55

Aromatic bonds: C4:C15, C4:C23, C7:C27, C7:C28, C15:C27, C23:C28

SMILES: c1ccc(C[C@H]2O[C@H]2C2CCC2)cc1

Atoms in the order of the SMILES: C27, C15, C4, C23, C22, C20, O5, C17, C25, C1, C14, C30, C28, C7


atom x y z
F1 0.29 2.42 1.89
H2 -1.04 0.83 0.46
H3 1.78 -0.29 0.86
H4 -2.02 0.61 -1.94
C5 -0.29 0.06 0.29
H6 -1.16 -0.20 -3.27
S7 0.26 0.17 -1.45
C8 -0.94 -1.29 0.60
F9 1.70 2.27 0.27
C10 0.91 0.25 1.23
F11 2.31 1.79 2.28
C12 -1.33 -0.19 -2.20
H13 0.37 -2.09 -0.54
O14 -0.33 -2.36 0.11
O15 1.12 -1.04 -1.64
O16 -1.92 -1.36 1.28
H17 0.66 -0.13 2.21
C18 1.31 1.69 1.41
H19 -1.69 -1.16 -1.86

Bonds of each atom but hydrogen, with their lengths:
F1: C18 1.34
C5: H2 1.09, S7 1.83, C8 1.53, C10 1.54
S7: C5 1.83, C12 1.79, O15 1.50
C8: C5 1.53, O14 1.33, O16 1.19
F9: C18 1.34
C10: H3 1.09, C5 1.54, H17 1.08, C18 1.51
F11: C18 1.33
C12: H4 1.09, H6 1.08, S7 1.79, H19 1.09
O14: C8 1.33, H13 0.99
O15: S7 1.50
O16: C8 1.19
C18: F1 1.34, F9 1.34, C10 1.51, F11 1.33

Double bonds: S7=O15, C8=O16

C5 [C@H]: H2, C10, C8 anticlockwise seen from S7

SMILES: C[S@](=O)[C@H](CC(F)(F)F)C(=O)O

Atoms in the order of the SMILES: C12, S7, O15, C5, C10, C18, F11, F1, F9, C8, O16, O14


atom x y z
H1 2.60 1.28 1.09
O2 1.00 1.38 -0.54
C3 -0.76 -0.91 -1.55
C4 -0.26 -0.12 0.85
O5 0.22 -1.61 -1.54
O6 1.89 0.70 1.40
H7 0.10 -1.11 1.10
H8 -1.40 -0.77 -2.43
C9 0.93 0.74 0.47
C10 -1.23 -0.18 -0.30
H11 -0.75 0.32 1.72
O12 -2.34 0.28 -0.27

Bonds of each atom but hydrogen, with their lengths:
O2: C9 1.20
C3: O5 1.20, H8 1.10, C10 1.52
C4: H7 1.08, C9 1.52, C10 1.51, H11 1.09
O5: C3 1.20
O6: H1 0.97, C9 1.34
C9: O2 1.20, C4 1.52, O6 1.34
C10: C3 1.52, C4 1.51, O12 1.20
O12: C10 1.20

Double bonds: O2=C9, C3=O5, C10=O12

SMILES: O=CC(=O)CC(=O)O

Atoms in the order of the SMILES: O5, C3, C10, O12, C4, C9, O2, O6